Computed conformers of CC(C)CC(O)(O)[S@@](C)=O (isolated molecules, atoms numbered as in the SMILES, hydrogens last, machine-learned potential, ±0.4 kJ/mol)

conformer	shape	relative energy (kJ/mol)
1	C1-C2-C4-C5 64°; C2-C4-C5-O6 -79°; C4-C5-O6-H20 -158°; C4-C5-O7-H21 180°; C4-C5-S8-C9 58°; hydrogen bond O6-H···O10 1.98 Å	0.0
2	C1-C2-C4-C5 167°; C2-C4-C5-O6 -169°; C4-C5-O6-H20 -159°; C4-C5-O7-H21 -169°; C4-C5-S8-C9 52°; hydrogen bond O6-H···O10 1.90 Å	2.2
3	C1-C2-C4-C5 174°; C2-C4-C5-O6 -48°; C4-C5-O6-H20 -164°; C4-C5-O7-H21 176°; C4-C5-S8-C9 63°; hydrogen bond O6-H···O10 2.07 Å	3.4
4	C1-C2-C4-C5 169°; C2-C4-C5-O6 65°; C4-C5-O6-H20 147°; C4-C5-O7-H21 145°; C4-C5-S8-C9 101°; hydrogen bond O7-H···O10 1.83 Å	8.6
5	C1-C2-C4-C5 -77°; C2-C4-C5-O6 -76°; C4-C5-O6-H20 -160°; C4-C5-O7-H21 177°; C4-C5-S8-C9 58°; hydrogen bond O6-H···O10 2.01 Å	8.8